Computed proton affinities (isolated molecules, 298.15 K, from a machine-learned potential, ±0.5 kcal/mol):

COC(=O)COO:

| ion formed | atom | proton affinity (kcal/mol) |
| --- | --- | --- |
| COC(=[OH+])COO | O | 197.5 |
| C[OH+]C(=O)COO | O | 180.0 |

NCc1nc(C=O)co1:

| ion formed | atom | proton affinity (kcal/mol) |
| --- | --- | --- |
| NCc1[nH+]c(C=O)co1 | N | 216.8 |
| NCc1nc(C=[OH+])co1 | O | 200.8 |

CCCC(=N)c1ccc(C)cc1:

| ion formed | atom | proton affinity (kcal/mol) |
| --- | --- | --- |
| CCCC(=[NH2+])c1ccc(C)cc1 | N | 234.2 |

COC(=O)CNC(=O)NCCN:

| ion formed | atom | proton affinity (kcal/mol) |
| --- | --- | --- |
| COC(=O)CNC(=O)NCC[NH3+] | N | 236.9 |

CSc1ccc(CN)cc1N:

| ion formed | atom | proton affinity (kcal/mol) |
| --- | --- | --- |
| CSc1ccc(C[NH3+])cc1N | N | 223.2 |
| CSc1ccc(CN)cc1[NH3+] | N | 218.0 |
| C[SH+]c1ccc(CN)cc1N | S | 204.9 |

C=CCNC(=O)OCC=C:

| ion formed | atom | proton affinity (kcal/mol) |
| --- | --- | --- |
| C=CCNC(=[OH+])OCC=C | O | 212.5 |
| C=CCNC(=O)[OH+]CC=C | O | 185.9 |

CC(=O)ON1CCOC(S(C)(=O)=O)C1:

| ion formed | atom | proton affinity (kcal/mol) |
| --- | --- | --- |
| CC(=O)O[NH+]1CCOC(S(C)(=O)=O)C1 | N | 222.0 |
| CC(=O)ON1CCOC(S(C)(=O)=[OH+])C1 | O | 213.4 |
| CC(=[OH+])ON1CCOC(S(C)(=O)=O)C1 | O | 208.8 |
| CC(=O)ON1CC[OH+]C(S(C)(=O)=O)C1 | O | 188.6 |

CC(=O)c1cccc(Cl)c1C(C)=O:

| ion formed | atom | proton affinity (kcal/mol) |
| --- | --- | --- |
| CC(=O)c1c(Cl)cccc1C(C)=[OH+] | O | 209.8 |

C=CNc1ccncn1:

| ion formed | atom | proton affinity (kcal/mol) |
| --- | --- | --- |
| C=CNc1cc[nH+]cn1 | N | 227.5 |
| C=CNc1ccnc[nH+]1 | N | 218.2 |
| C=C[NH2+]c1ccncn1 | N | 198.1 |

CC(S)O[N+](=O)[O-]:

| ion formed | atom | proton affinity (kcal/mol) |
| --- | --- | --- |
| CC([SH2+])O[N+](=O)[O-] | S | 180.1 |

C=C(C)C(CC=O)CCCl:

| ion formed | atom | proton affinity (kcal/mol) |
| --- | --- | --- |
| C=C(C)C(CC=[OH+])CCCl | O | 198.8 |